Computed conformers (gas phase, atoms numbered as in the SMILES, hydrogens last, ±0.4 kJ/mol)

**O=C(O[C@@H]1N[C@H](Cl)Cc2nccc(CO)c21)c1cc(F)ccn1**

conformer  shape                                                                                                                                                              energy above the lowest (kJ/mol)
1          O1-C2-O3-C4 6°; C2-O3-C4-N5 -63°; C12-C13-C14-O15 -79°; C13-C14-O15-H33 -75°; O1-C2-C17-C18 17°; hydrogen bond N5-H···O1 2.22 Å; hydrogen bond O15-H···N23 2.07 Å  0.00
2          O1-C2-O3-C4 8°; C2-O3-C4-N5 -66°; C12-C13-C14-O15 127°; C13-C14-O15-H33 -65°; O1-C2-C17-C18 19°; hydrogen bond N5-H···O1 2.23 Å                                    17.00
3          O1-C2-O3-C4 -4°; C2-O3-C4-N5 -63°; C12-C13-C14-O15 116°; C13-C14-O15-H33 -61°; O1-C2-C17-C18 160°; hydrogen bond N5-H···O1 2.25 Å                                  21.90
4          O1-C2-O3-C4 -149°; C2-O3-C4-N5 -106°; C12-C13-C14-O15 133°; C13-C14-O15-H33 179°; O1-C2-C17-C18 22°; hydrogen bond N5-H···N23 2.17 Å                               39.43
5          O1-C2-O3-C4 -1°; C2-O3-C4-N5 -85°; C12-C13-C14-O15 -82°; C13-C14-O15-H33 -78°; O1-C2-C17-C18 17°; hydrogen bond O15-H···N23 2.06 Å                                 40.52

**O=C(O[C@@H]1N[C@@H](Cl)N(C(F)F)c2nncnc21)c1cccnc1**

conformer  shape                                                                                                   energy above the lowest (kJ/mol)
1          O1-C2-O3-C4 6°; C2-O3-C4-N5 -136°; C6-N8-C9-F10 -46°; O1-C2-C18-C19 -177°                               0.00
2          O1-C2-O3-C4 -6°; C2-O3-C4-N5 68°; C6-N8-C9-F10 73°; O1-C2-C18-C19 176°; hydrogen bond N5-H···O1 2.18 Å  5.40
3          O1-C2-O3-C4 3°; C2-O3-C4-N5 -137°; C6-N8-C9-F10 -46°; O1-C2-C18-C19 -1°                                 12.26
4          O1-C2-O3-C4 4°; C2-O3-C4-N5 -142°; C6-N8-C9-F10 53°; O1-C2-C18-C19 -2°                                  12.93

**O=C(O[C@@H]1N[C@H](Cl)N(C(F)F)c2nncnc21)c1cccnc1**

conformer  shape                                                                                                    energy above the lowest (kJ/mol)
1          O1-C2-O3-C4 -3°; C2-O3-C4-N5 -65°; C6-N8-C9-F10 39°; O1-C2-C18-C19 171°; hydrogen bond N5-H···O1 2.29 Å  0.00
2          O1-C2-O3-C4 -2°; C2-O3-C4-N5 -65°; C6-N8-C9-F10 39°; O1-C2-C18-C19 -5°; hydrogen bond N5-H···O1 2.29 Å   0.14
3          O1-C2-O3-C4 -2°; C2-O3-C4-N5 -64°; C6-N8-C9-F10 58°; O1-C2-C18-C19 177°; hydrogen bond N5-H···O1 2.27 Å  1.16

**O=C(O[C@@H]1N[C@@H](F)CCS1)c1ccccc1**

conformer  shape                                                                                                                       energy above the lowest (kJ/mol)
1          O1-C2-O3-C4 1°; C2-O3-C4-N5 -70°; O1-C2-C11-C12 -177°                                                                       0.00
2          O1-C2-O3-C4 4°; C2-O3-C4-N5 -154°; O1-C2-C11-C12 -2°; O3 on C4 axial; F7 on C6 equatorial                                   5.10
3          O1-C2-O3-C4 1°; C2-O3-C4-N5 -143°; O1-C2-C11-C12 177°; O3 on C4 equatorial; F7 on C6 axial                                  9.91
4          O1-C2-O3-C4 -2°; C2-O3-C4-N5 56°; O1-C2-C11-C12 -179°; O3 on C4 equatorial; F7 on C6 axial; hydrogen bond N5-H···O1 2.11 Å  11.22
5          O1-C2-O3-C4 -5°; C2-O3-C4-N5 54°; O1-C2-C11-C12 -180°; hydrogen bond N5-H···O1 2.07 Å                                       17.20

**O=C(O[C@@H]1NC[C@@H]2NCC[C@@H]21)[C@H]1C[C@@H]2SCNC[C@@H]2N1**

conformer  shape                                                                                                                              energy above the lowest (kJ/mol)
1          O1-C2-O3-C4 1°; C2-O3-C4-N5 -70°; O1-C2-C12-C13 -107°; C13 on C14 axial; N20 on C19 equatorial; hydrogen bond N20-H···O1 2.17 Å    0.00
2          O1-C2-O3-C4 0°; C2-O3-C4-N5 -170°; O1-C2-C12-C13 -109°; C13 on C14 axial; N20 on C19 equatorial; hydrogen bond N20-H···O1 2.18 Å   6.33
3          O1-C2-O3-C4 -3°; C2-O3-C4-N5 -127°; O1-C2-C12-C13 -100°; C13 on C14 axial; N20 on C19 equatorial; hydrogen bond N20-H···O1 2.17 Å  9.60
4          O1-C2-O3-C4 -1°; C2-O3-C4-N5 -166°; O1-C2-C12-C13 88°; C13 on C14 axial; N20 on C19 equatorial                                     12.06
5          O1-C2-O3-C4 -2°; C2-O3-C4-N5 -171°; O1-C2-C12-C13 85°; C13 on C14 axial; N20 on C19 equatorial                                     16.41

**O=C(O[C@@H]1NC[C@@H]2NCC[C@H]21)[C@@H]1C[C@@H]2SCNC[C@@H]2N1**

conformer  shape                                                                                                                             energy above the lowest (kJ/mol)
1          O1-C2-O3-C4 5°; C2-O3-C4-N5 -172°; O1-C2-C12-C13 -50°; C13 on C14 equatorial; N20 on C19 axial                                    0.00
2          O1-C2-O3-C4 -4°; C2-O3-C4-N5 -167°; O1-C2-C12-C13 132°; C13 on C14 equatorial; N20 on C19 axial; hydrogen bond N20-H···O1 2.16 Å  0.26
3          O1-C2-O3-C4 -4°; C2-O3-C4-N5 -68°; O1-C2-C12-C13 119°; C13 on C14 axial; N20 on C19 equatorial                                    1.84
4          O1-C2-O3-C4 -1°; C2-O3-C4-N5 58°; O1-C2-C12-C13 131°; C13 on C14 equatorial; N20 on C19 axial; hydrogen bond N20-H···O1 2.16 Å    8.97
5          O1-C2-O3-C4 -2°; C2-O3-C4-N5 -166°; O1-C2-C12-C13 112°; C13 on C14 axial; N20 on C19 equatorial                                   11.61